## Computed bond strengths (isolated molecules, 298.15 K, some bonds left out, ±2 kJ/mol)

### C#CC(O)C(=O)OC

bond: radicals formed | bond dissociation enthalpy (kJ/mol)
C-H: [C]#CC(O)C(=O)OC + [H] | 558.3
O-H: C#CC([O])C(=O)OC + [H] | 466.3
C-C: [C]#C + COC(=O)[CH]O | 441.0
C-O: C#CC(O)[C]=O + C[O] | 425.8
C-H: C#CC(O)C(=O)O[CH2] + [H] | 419.6
C-O: C#C[CH]C(=O)OC + [OH] | 328.9
C-C: C#C[CH]O + CO[C]=O | 317.5
C-H: C#C[C](O)C(=O)OC + [H] | 316.1

### C#CC(O)C(=O)OCBr

C-H: [C]#CC(O)C(=O)OCBr + [H] | 559.3
O-H: C#CC([O])C(=O)OCBr + [H] | 465.7
C-C: [C]#C + O=C([CH]O)OCBr | 436.7
C-H: C#CC(O)C(=O)O[CH]Br + [H] | 418.2
C-O: C#CC(O)[C]=O + [O]CBr | 405.5
C-O: C#C[CH]C(=O)OCBr + [OH] | 333.0
C-C: C#C[CH]O + O=[C]OCBr | 317.7
C-H: C#C[C](O)C(=O)OCBr + [H] | 313.7
C-Br: C#CC(O)C(=O)O[CH2] + [Br] | 283.9

### C#CC(O)C(=O)OCC

C-H: [C]#CC(O)C(=O)OCC + [H] | 557.8
O-H: C#CC([O])C(=O)OCC + [H] | 466.1
C-C: [C]#C + CCOC(=O)[CH]O | 441.7
C-H: C#CC(O)C(=O)OC[CH2] + [H] | 430.9
C-O: C#CC(O)[C]=O + CC[O] | 426.6
C-H: C#CC(O)C(=O)O[CH]C + [H] | 412.1
C-C: C#CC(O)C(=O)O[CH2] + [CH3] | 382.4
C-O: C#C[CH]C(=O)OCC + [OH] | 330.1
C-H: C#C[C](O)C(=O)OCC + [H] | 328.0
C-C: C#C[CH]O + CCO[C]=O | 316.6